Conformers, calculated (gas phase, atoms numbered as in the SMILES, hydrogens last, ±0.4 kJ/mol)

CN[C@]1(OC(F)(F)F)c2c(ccc3cnsc23)C[C@]1(N)SC

conformer,shape,ΔE (kJ/mol)
1,C1-N2-C3-O4 -59°; N2-C3-O4-C5 -80°; C3-O4-C5-F6 -72°; C18-C19-N20-H32 61°; C18-C19-S21-C22 61°,0.0
2,C1-N2-C3-O4 -55°; N2-C3-O4-C5 -77°; C3-O4-C5-F6 163°; C18-C19-N20-H32 62°; C18-C19-S21-C22 -52°,8.6
3,C1-N2-C3-O4 -60°; N2-C3-O4-C5 -74°; C3-O4-C5-F6 174°; C18-C19-N20-H32 -50°; C18-C19-S21-C22 78°,12.8
4,C1-N2-C3-O4 61°; N2-C3-O4-C5 -177°; C3-O4-C5-F6 26°; C18-C19-N20-H32 57°; C18-C19-S21-C22 54°,17.6

CN[C@]1(OC(F)(F)F)c2c(ccc3cnsc23)C[C@@]1(N)SC

conformer,shape,ΔE (kJ/mol)
1,C1-N2-C3-O4 86°; N2-C3-O4-C5 38°; C3-O4-C5-F6 43°; C18-C19-N20-H32 53°; C18-C19-S21-C22 60°; hydrogen bond N2-H···N20 2.10 Å,0.0
2,C1-N2-C3-O4 83°; N2-C3-O4-C5 38°; C3-O4-C5-F6 163°; C18-C19-N20-H32 -42°; C18-C19-S21-C22 -63°,15.4
3,C1-N2-C3-O4 -57°; N2-C3-O4-C5 -74°; C3-O4-C5-F6 -68°; C18-C19-N20-H32 -51°; C18-C19-S21-C22 -63°,15.7
4,C1-N2-C3-O4 176°; N2-C3-O4-C5 30°; C3-O4-C5-F6 49°; C18-C19-N20-H32 77°; C18-C19-S21-C22 -172°,23.7
5,C1-N2-C3-O4 -58°; N2-C3-O4-C5 -73°; C3-O4-C5-F6 55°; C18-C19-N20-H32 -49°; C18-C19-S21-C22 59°,23.8